# Reaction enthalpies from bond strengths (computed, gas phase, 298.15 K, bond dissociation enthalpies in kJ/mol, machine-learned potential, ±2 kJ/mol)

C=C(C)C1C=C1 + ClCl → C=C(C)C1C=C1Cl + Cl
Broken: C-H in C=C(C)C1C=C1 437, Cl-Cl in ClCl 242
Formed: C-Cl in C=C(C)C1C=C1Cl 364, H-Cl in Cl 431
ΔH = 679 - 795 = -116 kJ/mol

C#CCCCCC#N + Cl → N#CCCCl + C#CCC
Broken: C-C in C#CCCCCC#N 385, Cl-H in Cl 431
Formed: C-Cl in N#CCCCl 352, C-H in C#CCC 428
ΔH = 816 - 780 = 36 kJ/mol